Proton affinities of CNc1ccc(C(=O)c2ccnnn2)c(C(F)(F)F)c1, calculated (gas phase, 298.15 K, from a machine-learned potential, ±0.7 kcal/mol)

ion formed	atom	proton affinity (kcal/mol)
CNc1ccc(C(=O)c2ccn[nH+]n2)c(C(F)(F)F)c1	N	217.7
CNc1ccc(C(=O)c2ccnn[nH+]2)c(C(F)(F)F)c1	N	217.6
CNc1ccc(C(=O)c2cc[nH+]nn2)c(C(F)(F)F)c1	N	213.7
CNc1ccc(C(=[OH+])c2ccnnn2)c(C(F)(F)F)c1	O	213.0
C[NH2+]c1ccc(C(=O)c2ccnnn2)c(C(F)(F)F)c1	N	208.5